Vibrations (computed, isolated molecules, harmonic)

C[C@H](CN)[C@@H](c1cc(Cl)nc(/C=N/[C@@H]2CC[C@H](Cl)CC2)c1)P(C)C, C18H28Cl2N3P

Harmonic vibrations (cm^-1): 10, 20, 26, 36, 47, 55, 68, 77, 93, 102, 114, 134, 173, 188, 195, 196, 205, 220, 229, 237, 253, 264, 275, 281, 283, 297, 304, 319, 339, 340, 361, 400, 406, 432, 444, 474, 479, 525, 557, 599, 610, 624, 649, 690, 707, 720, 747, 750, 769, 793, 825, 836, 842, 868, 876, 895, 901, 908, 916, 921, 929, 934, 947, 957, 970, 988, 992, 1004, 1019, 1051, 1053, 1092, 1096, 1098, 1107, 1130, 1138, 1144, 1156, 1164, 1171, 1207, 1214, 1216, 1240, 1268, 1280, 1289, 1299, 1316, 1318, 1330, 1332, 1334, 1339, 1355, 1358, 1369, 1382, 1384, 1386, 1395, 1404, 1416, 1429, 1448, 1458, 1465, 1468, 1475, 1477, 1484, 1489, 1490, 1503, 1506, 1516, 1519, 1589, 1634, 1660, 1701, 2940, 3000, 3002, 3020, 3020, 3024, 3025, 3027, 3029, 3045, 3049, 3051, 3054, 3095, 3096, 3100, 3102, 3105, 3107, 3109, 3110, 3134, 3135, 3150, 3206, 3208, 3501, 3588
Zero-point energy: 1153.3 kJ/mol
Entropy at 298.15 K (vibrations below 60 cm^-1 counted as 60): 730.3 J/(mol K)
Rotational constants (GHz): 0.220, 0.086, 0.075

C=C[C@]1([P@](CF)CC(C)(C)[C@@H](C)CO)CC[C@@H](S)C1, C15H28FOPS

Harmonic vibrations (cm^-1): 17, 26, 43, 50, 70, 73, 96, 102, 127, 138, 153, 182, 189, 218, 220, 227, 243, 254, 258, 264, 270, 294, 324, 329, 335, 345, 358, 372, 385, 415, 429, 438, 456, 473, 512, 541, 643, 654, 693, 707, 716, 756, 773, 800, 836, 859, 868, 883, 904, 934, 939, 941, 954, 959, 973, 978, 983, 997, 1013, 1016, 1023, 1029, 1039, 1062, 1072, 1114, 1127, 1137, 1160, 1173, 1195, 1197, 1222, 1233, 1252, 1268, 1269, 1278, 1279, 1284, 1310, 1314, 1328, 1334, 1344, 1348, 1355, 1366, 1389, 1397, 1412, 1417, 1448, 1454, 1460, 1468, 1487, 1493, 1494, 1500, 1504, 1511, 1516, 1517, 1526, 1538, 1680, 2701, 3000, 3012, 3018, 3031, 3034, 3040, 3046, 3055, 3058, 3063, 3075, 3085, 3088, 3092, 3102, 3103, 3110, 3112, 3113, 3120, 3130, 3131, 3132, 3141, 3153, 3239, 3859
Zero-point energy: 1071.6 kJ/mol
Entropy at 298.15 K (vibrations below 60 cm^-1 counted as 60): 663.1 J/(mol K)
Rotational constants (GHz): 0.402, 0.205, 0.157